Bond strengths (computed, isolated molecules, 298.15 K, ±0.02 eV)

C[Si](C)(C)CSC(=O)CC(=O)O:

bond	radicals formed	bond dissociation enthalpy (eV)
O-H	C[Si](C)(C)CSC(=O)CC([O])=O + [H]	4.790
C-O	C[Si](C)(C)CSC(=O)C[C]=O + [OH]	4.728
C-H	[CH2][Si](C)(C)CSC(=O)CC(=O)O + [H]	4.399
C-H	C[Si](C)(C)[CH]SC(=O)CC(=O)O + [H]	4.027
C-Si	[CH3] + C[Si](C)CSC(=O)CC(=O)O	4.020
C-H	C[Si](C)(C)CSC(=O)[CH]C(=O)O + [H]	3.957
C-Si	C[Si](C)C + [CH2]SC(=O)CC(=O)O	3.817
C-C	[CH2]C(=O)SC[Si](C)(C)C + O=[C]O	3.705
C-S	[CH2][Si](C)(C)C + O=C(O)CC(=O)[S]	3.439
C-C	C[Si](C)(C)CS[C]=O + [CH2]C(=O)O	3.355
C-S	C[Si](C)(C)C[S] + O=[C]CC(=O)O	3.232

CC[SiH3]:

bond	radicals formed	bond dissociation enthalpy (eV)
C-H	[CH2]C[SiH3] + [H]	4.285
C-H	C[CH][SiH3] + [H]	4.212
Si-H	CC[SiH2] + [H]	4.014
C-C	[CH3] + [CH2][SiH3]	3.748
C-Si	[CH2]C + [SiH3]	3.679

O=[N+]([O-])c1c[nH]c2cc(C3CC3)ccc12:

bond	radicals formed	bond dissociation enthalpy (eV)
C-H	O=[N+]([O-])c1[c][nH]c2cc(C3CC3)ccc12 + [H]	5.287
C-H	O=[N+]([O-])c1c[nH]c2cc(C3CC3)c[c]c12 + [H]	4.983
C-H	O=[N+]([O-])c1c[nH]c2[c]c(C3CC3)ccc12 + [H]	4.938
C-C	O=[N+]([O-])c1c[nH]c2c[c]ccc12 + [CH]1CC1	4.907
C-H	O=[N+]([O-])c1c[nH]c2cc(C3CC3)[c]cc12 + [H]	4.881
C-H	O=[N+]([O-])c1c[nH]c2cc(C3[CH]C3)ccc12 + [H]	4.692
C-H	O=[N+]([O-])c1c[nH]c2cc([C]3CC3)ccc12 + [H]	4.213
N-H	O=[N+]([O-])C1=C[N]c2cc(C3CC3)ccc21 + [H]	4.031
C-N	O=[N+][O-] + [c]1c[nH]c2cc(C3CC3)ccc12	3.535

CNC(=O)c1nnc(C=O)nc1C#N:

bond	radicals formed	bond dissociation enthalpy (eV)
C-C	CNC(=O)c1[c]nc(C=O)nn1 + [C]#N	5.153
N-H	C[N]C(=O)c1nnc(C=O)nc1C#N + [H]	4.869
C-N	[CH3] + N#Cc1nc(C=O)nnc1C([NH])=O	4.400
C-C	CN[C]=O + N#Cc1[c]nnc(C=O)n1	4.303
C-N	C[NH] + N#Cc1nc(C=O)nnc1[C]=O	4.290
C-H	[CH2]NC(=O)c1nnc(C=O)nc1C#N + [H]	4.012
C-H	CNC(=O)c1nnc([C]=O)nc1C#N + [H]	3.989
C-C	CNC(=O)c1nn[c]nc1C#N + [CH]=O	3.985

Cc1cccc2cc(C3CC3)[nH]c12:

bond	radicals formed	bond dissociation enthalpy (eV)
C-C	Cc1cccc2c[c][nH]c12 + [CH]1CC1	5.208
C-H	Cc1cccc2[c]c(C3CC3)[nH]c12 + [H]	5.186
C-H	Cc1cc[c]c2cc(C3CC3)[nH]c12 + [H]	4.907
C-H	Cc1[c]ccc2cc(C3CC3)[nH]c12 + [H]	4.897
C-H	Cc1c[c]cc2cc(C3CC3)[nH]c12 + [H]	4.894
C-H	Cc1cccc2cc(C3[CH]C3)[nH]c12 + [H]	4.711
C-C	[CH3] + [c]1cccc2cc(C3CC3)[nH]c12	4.535
C-H	Cc1cccc2cc([C]3CC3)[nH]c12 + [H]	4.139
C-H	[CH2]c1cccc2cc(C3CC3)[nH]c12 + [H]	3.852
N-H	Cc1cccc2c1[N]C(C1CC1)=C2 + [H]	3.852

FC(F)C1CCC(Cl)C1:

bond	radicals formed	bond dissociation enthalpy (eV)
C-F	[F] + F[CH]C1CCC(Cl)C1	5.274
C-H	F[C](F)C1CCC(Cl)C1 + [H]	4.403
C-H	FC(F)C1[CH]CC(Cl)C1 + [H]	4.254
C-H	FC(F)[C]1CCC(Cl)C1 + [H]	4.245
C-H	FC(F)C1[CH]C(Cl)CC1 + [H]	4.228
C-H	FC(F)C1C[CH]C(Cl)C1 + [H]	4.192
C-H	FC(F)C1CC[C](Cl)C1 + [H]	4.160
C-C	F[CH]F + ClC1C[CH]CC1	4.047
C-Cl	FC(F)C1C[CH]CC1 + [Cl]	3.617